# Acidities, calculated (gas phase, 298.15 K, ±3 kJ/mol)

## CC(=O)Oc1cc2ccc(C(N)=O)cc2o1

ion formed,atom,deprotonation enthalpy (kJ/mol)
[CH2-]C(=O)Oc1cc2ccc(C(N)=O)cc2o1,C,1459.7
CC(=O)Oc1cc2ccc(C([NH-])=O)cc2o1,N,1475.6

## CC(=O)Oc1cc2ccc(CN)cc2o1

ion formed,atom,deprotonation enthalpy (kJ/mol)
[CH2-]C(=O)Oc1cc2ccc(CN)cc2o1,C,1475.3
CC(=O)Oc1cc2ccc(C[NH-])cc2o1,N,1628.2

## CC(=O)Oc1cc2ccc(Cl)cc2o1

ion formed,atom,deprotonation enthalpy (kJ/mol)
[CH2-]C(=O)Oc1cc2ccc(Cl)cc2o1,C,1466.5

## CC(=O)Oc1cc2ccc(N(C)C)cc2o1

ion formed,atom,deprotonation enthalpy (kJ/mol)
[CH2-]C(=O)Oc1cc2ccc(N(C)C)cc2o1,C,1491.5

## CC(=O)Oc1cc2ccc(N)cc2o1

ion formed,atom,deprotonation enthalpy (kJ/mol)
[CH2-]C(=O)Oc1cc2ccc(N)cc2o1,C,1489.9
CC(=O)Oc1cc2ccc([NH-])cc2o1,N,1510.3

## CC(=O)Oc1cc2ccc(O)cc2o1

ion formed,atom,deprotonation enthalpy (kJ/mol)
CC(=O)Oc1cc2ccc([O-])cc2o1,O,1435.7
[CH2-]C(=O)Oc1cc2ccc(O)cc2o1,C,1483.4

## CC(=O)Oc1cc2ccc(S(C)(=O)=O)cc2o1

ion formed,atom,deprotonation enthalpy (kJ/mol)
[CH2-]C(=O)Oc1cc2ccc(S(C)(=O)=O)cc2o1,C,1443.5
[CH2-]S(=O)(=O)c1ccc2cc(OC(C)=O)oc2c1,C,1518.0